Proton affinities, calculated (gas phase, 298.15 K, ±2 kJ/mol):

CCC(=O)N(C)Cc1ccccc1

ion formed                atom  proton affinity (kJ/mol)
CCC(=[OH+])N(C)Cc1ccccc1  O     926

CCCC(=O)N(C)CC#N

ion formed            atom  proton affinity (kJ/mol)
CCCC(=[OH+])N(C)CC#N  O     877